Reaction enthalpies from bond strengths (calculated, isolated molecules, 298.15 K, bond dissociation enthalpies in kcal/mol, ±0.6 kcal/mol):

O=C(O)C(Cc1ccc(F)cc1)[N+](=O)[O-] + methane (C) → acetic acid (CC(=O)O) + O=[N+]([O-])CCc1ccc(F)cc1
Broken: C-C in O=C(O)C(Cc1ccc(F)cc1)[N+](=O)[O-] 84.4, C-H in methane (C) 104.7
Formed: C-C in acetic acid (CC(=O)O) 93.8, C-H in O=[N+]([O-])CCc1ccc(F)cc1 97.1
ΔH = 189.1 - 190.9 = -1.8 kcal/mol